Geometry and vibrations of CC(=O)C[C@@H]1CN1, C5H9NO, calculated (gas phase, Å, at the energy minimum)

Harmonic vibrations (cm^-1): 47, 97, 159, 174, 334, 346, 421, 527, 598, 787, 824, 871, 897, 933, 964, 998, 1030, 1066, 1121, 1134, 1179, 1233, 1261, 1284, 1287, 1323, 1396, 1441, 1469, 1481, 1484, 1520, 1772, 3040, 3059, 3112, 3122, 3132, 3156, 3163, 3225, 3523
Zero-point energy: 85.8 kcal/mol
Entropy at 298.15 K (vibrations below 60 cm^-1 counted as 60): 360.5 J/(mol K)
Rotational constants (GHz): 5.475, 1.664, 1.465

16
CC(=O)C[C@@H]1CN1 C5H9NO
C -0.227 -0.630 -2.125
C -0.661 -1.210 -0.808
O -0.730 -2.403 -0.610
C -0.956 -0.222 0.304
C 0.314 0.046 1.071
C 0.555 1.346 1.724
N 1.232 1.018 0.457
H -1.073 -0.117 -2.585
H 0.546 0.119 -1.955
H 0.125 -1.417 -2.785
H -1.704 -0.659 0.965
H -1.324 0.721 -0.101
H 0.759 -0.827 1.533
H 1.145 1.361 2.630
H -0.192 2.122 1.642
H 2.191 0.751 0.645